## Vibrations (computed, gas phase, harmonic)

### C[C@@H](CC(F)(F)F)OC(=O)Cc1ccc(Cl)cc1, C12H12ClF3O2

Harmonic vibrations (cm^-1): 10, 18, 19, 30, 53, 73, 104, 140, 176, 184, 235, 243, 269, 312, 323, 349, 371, 391, 415, 416, 468, 480, 508, 542, 563, 614, 642, 669, 682, 712, 779, 827, 837, 842, 851, 878, 914, 951, 963, 970, 983, 995, 1037, 1058, 1109, 1120, 1121, 1157, 1166, 1194, 1198, 1206, 1224, 1283, 1297, 1312, 1323, 1329, 1344, 1358, 1397, 1419, 1438, 1440, 1472, 1483, 1497, 1510, 1531, 1623, 1646, 1794, 3047, 3078, 3082, 3101, 3126, 3138, 3145, 3146, 3184, 3185, 3212, 3213
Zero-point energy: 6.109 eV
Entropy at 298.15 K (vibrations below 60 cm^-1 counted as 60): 563.9 J/(mol K)
Rotational constants (GHz): 0.823, 0.144, 0.139

### C[C@@H](CC(F)(F)F)OC(=O)Cc1ccc(F)cc1, C12H12F4O2

Harmonic vibrations (cm^-1): 12, 19, 21, 33, 50, 80, 113, 147, 173, 199, 243, 261, 291, 316, 354, 373, 411, 422, 426, 450, 468, 490, 524, 542, 565, 639, 647, 675, 708, 739, 815, 832, 840, 849, 851, 880, 915, 949, 959, 969, 979, 996, 1036, 1058, 1109, 1114, 1156, 1165, 1178, 1195, 1206, 1224, 1266, 1284, 1298, 1317, 1323, 1327, 1348, 1359, 1396, 1419, 1439, 1450, 1472, 1483, 1498, 1509, 1552, 1645, 1659, 1793, 3046, 3078, 3082, 3100, 3127, 3138, 3142, 3144, 3186, 3186, 3216, 3217
Zero-point energy: 6.147 eV
Entropy at 298.15 K (vibrations below 60 cm^-1 counted as 60): 553.8 J/(mol K)
Rotational constants (GHz): 0.946, 0.167, 0.163